Relaxed molecules, computed positions (Å). Atoms in no particular order

| atom | x (Å) | y (Å) | z (Å) |
| --- | --- | --- | --- |
| H1 | -3.083 | 0.820 | -0.279 |
| O2 | -0.926 | -0.600 | -0.681 |
| H3 | -2.363 | 0.503 | 1.282 |
| C4 | -2.495 | 1.270 | 0.520 |
| O5 | 2.636 | -1.505 | 2.831 |
| H6 | 1.490 | -0.695 | -2.041 |
| C7 | -0.405 | -1.524 | -1.537 |
| H8 | 2.852 | 0.401 | 2.214 |
| H9 | 1.017 | -2.302 | -2.826 |
| O10 | -0.778 | 2.839 | -0.039 |
| H11 | 0.172 | 0.952 | -1.486 |
| H12 | -3.005 | 2.136 | 0.927 |
| C13 | 0.768 | -1.487 | -2.166 |
| H14 | 0.646 | -1.511 | 1.085 |
| C15 | -1.160 | 1.694 | -0.013 |
| C16 | -0.207 | 0.603 | -0.521 |
| H17 | 1.501 | 1.405 | 0.590 |
| H18 | -1.097 | -2.345 | -1.654 |
| C19 | 1.203 | -0.589 | 1.186 |
| C20 | 0.922 | 0.497 | 0.462 |
| C21 | 2.311 | -0.560 | 2.147 |

Bonds of each atom but hydrogen, with their lengths:
O2: C7 1.363, C16 1.411
C4: H1 1.089, H3 1.089, H12 1.084, C15 1.499
O5: C21 1.211
C7: O2 1.363, C13 1.332, H18 1.080
O10: C15 1.207
C13: H6 1.079, C7 1.332, H9 1.078
C15: C4 1.499, O10 1.207, C16 1.535
C16: O2 1.411, H11 1.094, C15 1.535, C20 1.501
C19: H14 1.082, C20 1.335, C21 1.467
C20: C16 1.501, H17 1.084, C19 1.335
C21: O5 1.211, H8 1.105, C19 1.467

Double bonds: O5=C21, C7=C13, O10=C15, C19=C20

SMILES: C=CO[C@H](/C=C/C=O)C(C)=O

Atoms in the order of the SMILES: C13, C7, O2, C16, C20, C19, C21, O5, C15, C4, O10

---

| atom | x (Å) | y (Å) | z (Å) |
| --- | --- | --- | --- |
| C1 | 0.400 | 0.275 | 0.338 |
| N2 | 3.086 | -1.264 | 1.882 |
| C3 | 2.136 | -1.227 | 1.225 |
| N4 | -3.300 | 1.913 | -1.884 |
| N5 | -2.370 | 1.750 | -1.279 |
| H6 | 1.166 | -1.513 | -0.601 |
| N7 | -1.332 | 1.676 | -0.580 |
| H8 | 0.178 | -1.821 | 0.808 |
| H9 | 0.159 | 0.651 | 1.332 |
| O10 | -1.356 | -0.596 | -1.055 |
| C11 | -0.841 | 0.347 | -0.509 |
| C12 | 0.933 | -1.151 | 0.399 |
| H13 | 1.140 | 0.960 | -0.076 |

Bonds of each atom but hydrogen, with their lengths:
C1: H9 1.090, C11 1.504, C12 1.524, H13 1.090
N2: C3 1.156
C3: N2 1.156, C12 1.461
N4: N5 1.121
N5: N4 1.121, N7 1.254
N7: N5 1.254, C11 1.419
O10: C11 1.205
C11: C1 1.504, N7 1.419, O10 1.205
C12: C1 1.524, C3 1.461, H6 1.089, H8 1.089

Double bonds: N4=N5, N5=N7, O10=C11
Triple bond: N2#C3

SMILES: N#CCCC(=O)N=[N+]=[N-]

Atoms in the order of the SMILES: N2, C3, C12, C1, C11, O10, N7, N5, N4